# Conformers (calculated, isolated molecules, atoms numbered as in the SMILES, hydrogens last, ±0.4 kJ/mol)

## COC(=O)[C@@H]1CC(=O)N(O)C1

conformer,shape,energy above the lowest (kJ/mol)
1,C1-O2-C3-O4 1°; O2-C3-C5-C6 -175°; C7-N9-O10-H18 9°; hydrogen bond O10-H···O8 2.06 Å,0.0
2,C1-O2-C3-O4 -1°; O2-C3-C5-C6 -100°; C7-N9-O10-H18 8°; hydrogen bond O10-H···O8 2.07 Å,1.2
3,C1-O2-C3-O4 1°; O2-C3-C5-C6 170°; C7-N9-O10-H18 -10°; hydrogen bond O10-H···O8 2.05 Å,1.5
4,C1-O2-C3-O4 0°; O2-C3-C5-C6 -48°; C7-N9-O10-H18 -9°; hydrogen bond O10-H···O8 2.07 Å,2.5
5,C1-O2-C3-O4 0°; O2-C3-C5-C6 52°; C7-N9-O10-H18 9°; hydrogen bond O10-H···O8 2.07 Å,4.5

## COC(=O)[C@@H]1CC(=O)N(OC(C)=O)C1

conformer,shape,energy above the lowest (kJ/mol)
1,C1-O2-C3-O4 0°; O2-C3-C5-C6 -167°; C7-N9-O10-C11 126°; N9-O10-C11-C12 -173°,0.0
2,C1-O2-C3-O4 -1°; O2-C3-C5-C6 -74°; C7-N9-O10-C11 122°; N9-O10-C11-C12 -173°,0.1

## COC(=O)[C@@H]1CC(=O)N(S(C)(=O)=O)C1

conformer,shape,energy above the lowest (kJ/mol)
1,C1-O2-C3-O4 -1°; O2-C3-C5-C6 -84°; C7-N9-S10-C11 -60°,0.0
2,C1-O2-C3-O4 1°; O2-C3-C5-C6 -171°; C7-N9-S10-C11 -63°,0.5
3,C1-O2-C3-O4 1°; O2-C3-C5-C6 -174°; C7-N9-S10-C11 64°,1.3
4,C1-O2-C3-O4 0°; O2-C3-C5-C6 -176°; C7-N9-S10-C11 -57°,2.1
5,C1-O2-C3-O4 0°; O2-C3-C5-C6 60°; C7-N9-S10-C11 -60°,4.6

## COC(=O)[C@@H]1CNC(=O)C1

conformer,shape,energy above the lowest (kJ/mol)
1,C1-O2-C3-O4 1°; O2-C3-C5-C6 -161°,0.0
2,C1-O2-C3-O4 0°; O2-C3-C5-C6 176°,1.4